Bonds broken and formed, calculated (gas phase, 298.15 K, bond dissociation enthalpies in kJ/mol, from a machine-learned potential, ±2 kJ/mol)

CCS(=O)(=O)NCC(C)C + ClCl → CCS(=O)(=O)NCC(C)Cl + CCl
Broken: C-C in CCS(=O)(=O)NCC(C)C 374.0, Cl-Cl in ClCl 242.0
Formed: C-Cl in CCS(=O)(=O)NCC(C)Cl 363.6, C-Cl in CCl 349.7
ΔH = 616.0 - 713.3 = -97.3 kJ/mol

CSC(CCNC(C)=O)CN(C)C + S → CC(=O)NCS + CSC(C)CN(C)C
Broken: C-C in CSC(CCNC(C)=O)CN(C)C 350.9, S-H in S 380.5
Formed: C-S in CC(=O)NCS 289.1, C-H in CSC(C)CN(C)C 422.2
ΔH = 731.4 - 711.3 = 20.1 kJ/mol